# Bond dissociation enthalpies (calculated, isolated molecules, 298.15 K, ±0.5 kcal/mol)

## CCN1CC(NC(C)=O)CC1=O

bond: radicals formed, bond dissociation enthalpy (kcal/mol)
- N-H: CCN1CC([N]C(C)=O)CC1=O + [H] (hydrogen atom), 107.9
- C-H: [CH2]CN1CC(NC(C)=O)CC1=O + [H] (hydrogen atom), 102.1
- C-H: [CH2]C(=O)NC1CC(=O)N(CC)C1 + [H] (hydrogen atom), 98.5
- C-N: CCN1CC([NH])CC1=O + C[C]=O (acetyl radical), 97.0
- C-H: CCN1CC(NC(C)=O)[CH]C1=O + [H] (hydrogen atom), 96.8
- C-N: [CH2]C (ethyl radical) + CC(=O)NC1C[N]C(=O)C1, 95.5
- C-N: CCN1C[CH]CC1=O + CC([NH])=O, 94.9
- C-H: CCN1C[C](NC(C)=O)CC1=O + [H] (hydrogen atom), 93.5
- C-H: CCN1[CH]C(NC(C)=O)CC1=O + [H] (hydrogen atom), 92.8
- C-H: C[CH]N1CC(NC(C)=O)CC1=O + [H] (hydrogen atom), 92.6
- C-C: CCN1CC(N[C]=O)CC1=O + [CH3] (methyl radical), 88.9
- C-C: [CH3] (methyl radical) + [CH2]N1CC(NC(C)=O)CC1=O, 82.7

## CCN1CC(O)CC1=O

- O-H: CCN1CC([O])CC1=O + [H] (hydrogen atom), 106.1
- C-H: [CH2]CN1CC(O)CC1=O + [H] (hydrogen atom), 102.1
- C-H: CCN1CC(O)[CH]C1=O + [H] (hydrogen atom), 96.9
- C-H: CCN1C[C](O)CC1=O + [H] (hydrogen atom), 95.2
- C-N: [CH2]C (ethyl radical) + O=C1CC(O)C[N]1, 95.0
- C-O: CCN1C[CH]CC1=O + [OH] (hydroxyl radical), 93.8
- C-H: C[CH]N1CC(O)CC1=O + [H] (hydrogen atom), 93.4
- C-H: CCN1[CH]C(O)CC1=O + [H] (hydrogen atom), 92.2
- C-C: [CH3] (methyl radical) + [CH2]N1CC(O)CC1=O, 82.9